Enthalpies of isomers, calculated (gas phase, 298.15 K)

C9H13N3O2S (±0.2 kcal/mol):

isomer	enthalpy above the lowest of these (kcal/mol)
CCO[C@H]1SCc2c[nH]nc2[C@H]1C(N)=O	0.1
CCO[C@H]1SCc2c[nH]nc2[C@@H]1C(N)=O	0.0

C8H12O2S (±0.2 kcal/mol):

isomer	enthalpy above the lowest of these (kcal/mol)
CC(=O)O[C@H]1C=CCC[C@H]1S	0.0
CC(=O)O[C@H]1C=CCC[C@@H]1S	0.0

C8H6O3 (±0.5 kcal/mol):

isomer	enthalpy above the lowest of these (kcal/mol)
C#Cc1cc(OC)c(C=O)o1	68.1
C#Cc1ccc(C(=O)OC)o1	44.7
O=C=C(C=O)Cc1ccco1	30.4
CC#Cc1ccc(C(=O)O)o1	29.4
Oc1ccc2cc(O)oc2c1	0.0